## Computed geometry (gas phase, Å, at the energy minimum)

43
C15H20N4O2S2
S -0.605 -4.689 -1.906
H -0.276 -0.933 0.139
O -0.341 -2.581 2.246
H -1.906 -1.510 4.002
H -0.853 -0.812 -2.198
N -2.172 -2.495 0.902
C 0.752 -2.713 -0.456
H 1.491 -3.007 -1.207
H 0.489 2.951 -2.629
N -0.093 2.727 1.950
C 1.792 4.486 0.062
H 1.150 -2.963 0.526
C -2.194 -1.260 2.985
S 1.167 5.277 -2.280
C 1.769 -0.380 -0.207
H -1.878 -0.236 2.783
N -2.745 -4.174 -0.624
C 0.533 -1.210 -0.535
H -3.276 -1.311 2.883
C 0.189 -0.672 -1.914
C -1.757 -3.372 -0.111
H 2.652 -0.854 -0.638
H 0.829 -1.135 -2.677
H 2.394 1.275 -1.491
C -2.268 -4.918 -1.579
H -2.859 -5.633 -2.127
C 1.773 5.607 -0.715
H 2.107 6.598 -0.459
C -0.515 -3.482 -0.683
H -0.869 1.952 0.205
C 1.526 0.966 -0.909
H 2.176 4.455 1.070
H 1.943 -0.256 0.859
H -3.160 -2.308 0.898
C 0.906 3.630 -1.905
N 1.237 2.052 -0.011
C -1.472 -2.186 2.040
O 0.438 0.724 -1.832
C 0.032 1.848 0.816
C 1.290 3.336 -0.621
H 0.076 0.827 1.186
H -0.221 3.684 1.651
H 0.748 2.695 2.511

Structure: CC(=O)Nc1ncsc1C[C@@H]1CO[C@@H](N(CN)c2ccsc2)C1

33
C10H12F2N5O2PS
C 0.415 2.739 1.128
C 1.087 2.194 2.220
H -0.399 -3.197 2.140
H 0.309 -3.134 -3.332
H -0.683 -0.127 -0.309
F -1.180 -1.607 3.074
H -1.152 1.907 -3.481
N 1.447 -1.537 -2.748
N 1.924 -1.224 -1.573
N 0.556 -1.427 1.649
C -0.643 1.577 -2.575
C -0.192 0.539 0.387
H -3.445 2.383 -1.734
H -0.924 0.541 -2.379
S 1.831 -2.230 0.997
C 1.127 0.820 2.397
H 1.586 2.841 2.927
N 0.771 -2.662 -2.572
C -0.235 1.923 0.202
N 0.770 -3.127 -1.340
H 1.655 0.370 3.225
H 0.431 1.623 -2.749
F -1.563 -2.049 0.993
C -0.626 -2.150 1.976
O 1.727 -3.582 1.416
O 2.983 -1.436 1.200
C -2.811 2.105 -0.893
H -2.844 1.022 -0.764
P -1.103 2.713 -1.207
C 0.485 0.003 1.473
C 1.505 -2.202 -0.738
H 0.397 3.811 0.987
H -3.206 2.580 0.003

Structure: CP(C)c1cccc(N(C(F)F)S(=O)(=O)c2nn[nH]n2)c1

17
C5H7N3O2
H -1.730 -2.172 -1.432
H -0.908 1.941 1.078
N 1.609 -0.880 -0.170
H 0.329 3.049 0.928
O -1.904 0.263 1.373
H -0.239 -1.558 -2.173
C 0.520 -0.168 -0.000
N -0.712 -0.762 -0.299
C 2.160 1.166 0.480
C -0.702 -1.874 -1.243
C 0.805 1.171 0.411
C -1.831 -0.500 0.431
N -0.098 2.223 0.541
H -0.145 -2.717 -0.842
H -2.697 -1.067 0.067
H 2.884 1.922 0.728
O 2.658 -0.039 0.123

Structure: CN(C=O)c1nocc1N

16
C7H6ClNO
H 1.977 -1.254 0.475
C 1.499 -1.155 -1.567
C 0.567 1.081 0.480
H -3.159 0.449 0.791
N -1.665 1.853 0.921
C -2.093 0.609 0.698
O 2.547 -0.766 -1.957
H 0.607 -2.285 -0.004
C 1.073 -1.309 -0.128
C -1.254 -0.448 0.363
H -0.019 3.082 0.991
Cl 0.206 -1.599 -2.712
H 1.619 1.320 0.401
H -1.664 -1.433 0.188
C 0.110 -0.214 0.253
C -0.352 2.069 0.808

Structure: O=C(Cl)Cc1ccncc1

14
C6H5NOS
H -2.308 1.009 -0.065
C -0.387 1.170 0.904
C -1.302 0.613 0.005
S -0.790 2.515 1.957
H 1.633 1.032 1.642
H -0.362 -2.329 -2.282
C 1.208 -0.430 0.126
C 0.226 -0.912 -0.734
H -2.052 2.654 1.536
C 0.898 0.629 0.960
C 0.497 -2.044 -1.654
H 2.186 -0.890 0.122
N -1.010 -0.404 -0.797
O 1.563 -2.612 -1.719

Structure: O=Cc1ccc(S)cn1